Geometry (calculated, gas phase, Å, at the energy minimum):

**CSC[C@H](N)[SiH3], C3H11NSSi**

Rotational constants (GHz): 4.427, 1.074, 1.015

17
C3H11NSSi
N 0.8379 -1.1404 1.2378
H -1.1076 1.8776 1.3244
H -0.9488 -0.3028 0.6108
Si -0.5145 -2.1671 -0.8851
H -0.4269 3.5004 1.1642
C -0.5772 2.5515 0.6557
H -1.2820 -1.7278 -2.0696
S 1.0549 1.9204 0.2298
H 1.6718 -1.5747 0.8593
H -0.1257 0.7544 -1.4893
H 0.7219 -2.8383 -1.3433
C 0.5690 0.4480 -0.7041
C -0.0252 -0.6727 0.1542
H 1.4863 0.1064 -1.1888
H -1.3233 -3.1109 -0.0948
H -1.1657 2.7213 -0.2439
H 1.1551 -0.3452 1.7826

**C[Si](C)(C)[C@H](N)CBr, C5H14BrNSi**

Rotational constants (GHz): 2.224, 0.474, 0.451

22
C5H14BrNSi
C -1.0717 -0.3569 0.5347
C 0.7067 2.0618 -0.1521
H 2.8738 -0.0613 1.1701
H -2.0652 -0.0057 -1.3665
H 1.7242 2.4101 -0.3364
H 0.3443 2.5670 0.7447
C -2.1315 0.2985 -0.3243
Si 0.6824 0.2040 0.0568
H 0.4832 -0.3399 -2.3664
N -1.0878 -1.8192 0.5387
H -1.2208 -0.0273 1.5679
Br -3.9456 -0.2120 0.2268
H 1.1577 -1.7039 -1.4660
H 1.7793 -1.3897 1.5780
H -0.9788 -2.1749 -0.4033
H 0.0917 2.3864 -0.9925
H -1.9843 -2.1562 0.8709
C 1.1575 -0.6168 -1.5541
H -2.1139 1.3823 -0.2541
C 1.8418 -0.3136 1.4181
H 2.1636 -0.3140 -1.8487
H 1.5932 0.1814 2.3577

**C[Si](C)(C)[C@H](N)CC1CCC1, C9H21NSi**

Rotational constants (GHz): 1.748, 0.440, 0.427

32
C9H21NSi
H 0.9272 -1.1463 -0.8386
C -0.7339 0.0038 -0.1002
H -0.6479 0.5232 3.1047
H 2.2667 2.7949 -3.0242
H 0.2923 2.9618 -1.4904
H 3.2240 3.2108 -1.5922
H -0.6161 -1.1159 3.7506
H 3.2792 0.8006 -0.9274
C -3.0388 -1.1051 1.5710
C 1.1858 0.8667 -1.5329
H 1.3270 2.5205 -0.1178
H -1.0245 -3.2000 -0.0018
H -3.4063 -0.0875 1.7150
C 1.1565 2.3744 -1.1861
C 0.7402 -0.1295 -0.4817
H -2.5547 -0.2343 -1.0322
H -1.3978 0.3015 -2.0290
H -3.3299 -1.6877 2.4465
H -3.5543 -1.5333 0.7098
H 0.6605 0.6962 -2.4758
C 2.4679 2.5358 -1.9858
N -1.5747 -0.3352 -1.2619
H -0.9720 -3.5762 1.7242
C -0.6257 -2.8777 0.9608
H 0.7379 -0.5226 2.7953
C -0.3486 -0.5034 2.8880
H 0.4616 -2.9479 0.9142
H -0.8899 1.0426 0.2361
H 3.1161 0.4672 -2.6634
Si -1.1819 -1.1369 1.3382
C 2.6968 1.0174 -1.8239
H 1.3573 0.0220 0.4107

**C[Si](C)(C)[C@H](N)COC(F)(F)F, C6H14F3NOSi**

Rotational constants (GHz): 1.362, 0.445, 0.416

26
C6H14F3NOSi
F -2.0604 -3.2086 -1.4597
H -1.6811 1.7926 1.2315
H 2.3652 0.6305 -1.2316
H 2.5224 1.3453 1.7967
H 1.5427 2.1472 -1.5749
Si 0.5286 1.0403 0.3797
H 1.5176 -2.4294 1.0469
C -1.8621 -1.9167 -1.7487
C 0.2999 -0.7713 0.9210
H 1.0742 1.8916 2.6447
H -0.9868 -2.4959 0.6578
C -0.9342 -1.4469 0.3606
C 1.3865 1.1096 -1.2751
H 0.7961 0.6200 -2.0489
H -1.7763 1.3793 -0.4834
F -1.6168 -1.8157 -3.0437
F -3.0182 -1.2894 -1.4938
H -1.0560 2.9059 0.0209
H -1.8441 -0.9329 0.6726
H 1.7104 -1.5750 -0.3232
H 0.1530 -0.7333 2.0063
N 1.5522 -1.4887 0.6723
O -0.8346 -1.3888 -1.0809
C 1.5767 1.8743 1.6766
C -1.1529 1.8501 0.2781
H 1.7979 2.9057 1.3981

**C[Si](C)(C)[C@H](N)C[N+](=O)[O-], C5H14N2O2Si**

Rotational constants (GHz): 1.926, 0.598, 0.583

24
C5H14N2O2Si
H 0.2496 1.8269 -2.5161
C 0.5429 1.5699 -1.4971
H -0.8003 -0.7711 1.4062
H -1.1174 -2.0830 -1.4538
H 0.2911 0.8668 2.6935
C -0.5317 -1.2676 -1.8815
N 1.6712 -1.3608 2.3298
C -2.3342 0.9044 -0.6647
H -2.6942 1.2787 -1.6240
C 1.2474 -1.0620 0.9263
H 1.0534 -2.0261 0.4613
H 0.4902 -1.6241 -2.0211
C -0.0007 -0.1870 0.9426
H 1.5809 1.2344 -1.5324
N 0.1330 1.0512 1.7101
O 2.7253 -0.8827 2.7217
Si -0.5952 0.2597 -0.8057
H 0.4999 2.4842 -0.9040
O 0.9062 -2.0288 3.0092
H -0.9398 -1.0538 -2.8705
H -2.3745 1.7185 0.0586
H -3.0182 0.1224 -0.3328
H 2.1000 -0.5720 0.4638
H 0.9154 1.6019 1.3805

**C[Si](C)(C)[C@H](N)C[SiH3], C5H17NSi2**

Rotational constants (GHz): 2.222, 0.723, 0.673

25
C5H17NSi2
H 2.4216 -0.6307 0.9418
H 2.1632 2.0606 -0.6054
H -0.4053 -1.8403 -2.0202
H -0.7843 -1.4500 1.2512
Si 0.8099 -0.0143 -0.8566
H -3.7417 -1.1292 2.2166
H 0.8889 -1.2034 -3.0310
H 0.5524 0.7298 2.0206
H -2.0630 -0.0051 3.4693
Si -2.6605 -0.1195 2.1266
C -0.5837 0.5027 0.3140
H 2.8411 -1.3943 -0.5848
C -1.4264 -0.6742 0.8195
H -1.2560 1.1729 -0.2337
H 1.0321 2.2039 -1.9529
C 1.7090 1.5203 -1.4376
H -0.6188 -0.3073 -2.8650
N -0.1287 1.2686 1.4970
H 0.3338 2.1250 1.2191
C 2.0046 -1.1235 0.0618
H -1.9600 -1.1459 -0.0085
H 2.5086 1.2610 -2.1333
C 0.1025 -0.9254 -2.3277
H 1.5281 -2.0490 0.3873
H -3.2674 1.1673 1.7318